Computed forces (±9 meV/Å), one bond to hydrogen stretched or pressed. Atoms in the order of the SMILES, hydrogens last

molecule,bond,relaxed length (Å),length (Å),"force on H, away from its neighbour (meV/Å)",energy above the relaxed shape (meV)
CP(C)/C(O)=C/C(=O)Cc1ccccc1,C9–H24,1.088,1.415,-4484,990